## Calculated bond lengths and angles (isolated molecules, atoms numbered as in the SMILES, hydrogens last)

### COc1ccc(CC[C@@H](Cl)CCl)cc1

| bond | length (Å) |
| --- | --- |
| C1-O2 | 1.413 |
| O2-C3 | 1.360 |
| C3:C4 | 1.390 |
| C4:C5 | 1.397 |
| C5:C6 | 1.388 |
| C6-C7 | 1.505 |
| C7-C8 | 1.530 |
| C8-C9 | 1.515 |
| C9-Cl10 | 1.801 |
| C9-C11 | 1.515 |
| C11-Cl12 | 1.786 |
| C6:C13 | 1.400 |
| C13:C14 | 1.383 |
| C14:C3 | 1.397 |

| angle | value (degrees) |
| --- | --- |
| C1-O2-C3 | 116.9 |
| O2-C3-C4 | 124.6 |
| O2-C3-C14 | 115.7 |
| C4-C3-C14 | 119.7 |
| C3-C4-C5 | 119.4 |
| C4-C5-C6 | 121.7 |
| C5-C6-C7 | 121.4 |
| C5-C6-C13 | 117.9 |
| C7-C6-C13 | 120.7 |
| C6-C7-C8 | 112.5 |
| C7-C8-C9 | 113.7 |
| C8-C9-Cl10 | 110.1 |
| C8-C9-C11 | 113.8 |
| Cl10-C9-C11 | 105.9 |

### ClCCC(Br)Br

| bond | length (Å) |
| --- | --- |
| Cl1-C2 | 1.788 |
| C2-C3 | 1.515 |
| C3-C4 | 1.513 |
| C4-Br5 | 1.937 |
| C4-Br6 | 1.933 |

| angle | value (degrees) |
| --- | --- |
| Cl1-C2-C3 | 111.2 |
| C2-C3-C4 | 113.6 |
| C3-C4-Br5 | 111.5 |
| C3-C4-Br6 | 109.9 |
| Br5-C4-Br6 | 110.3 |

### OC/N=C/[SiH3]

| bond | length (Å) |
| --- | --- |
| O1-C2 | 1.401 |
| C2-N3 | 1.451 |
| N3=C4 | 1.276 |
| C4-Si5 | 1.878 |

| angle | value (degrees) |
| --- | --- |
| O1-C2-N3 | 110.3 |
| C2-N3-C4 | 117.6 |
| N3-C4-Si5 | 119.5 |

### CS(=O)(=O)CCOc1c[nH]c(Sc2nnnc3nnsc23)n1

| bond | length (Å) |
| --- | --- |
| C1-S2 | 1.765 |
| S2=O3 | 1.434 |
| S2=O4 | 1.435 |
| S2-C5 | 1.780 |
| C5-C6 | 1.515 |
| C6-O7 | 1.427 |
| O7-C8 | 1.347 |
| C8:C9 | 1.372 |
| C9:N10 | 1.379 |
| N10:C11 | 1.344 |
| C11-S12 | 1.750 |
| S12-C13 | 1.733 |
| C13:N14 | 1.325 |
| N14:N15 | 1.356 |
| N15:N16 | 1.293 |
| N16:C17 | 1.347 |
| C17:N18 | 1.383 |
| N18:N19 | 1.263 |
| N19:S20 | 1.737 |
| S20:C21 | 1.692 |
| C11:N22 | 1.321 |
| N22:C8 | 1.363 |
| C21:C13 | 1.410 |
| C21:C17 | 1.386 |

| angle | value (degrees) |
| --- | --- |
| C1-S2-O3 | 107.7 |
| C1-S2-O4 | 108.3 |
| C1-S2-C5 | 105.1 |
| O3-S2-O4 | 120.1 |
| O3-S2-C5 | 106.8 |
| O4-S2-C5 | 107.9 |
| S2-C5-C6 | 114.6 |
| C5-C6-O7 | 112.8 |
| C6-O7-C8 | 116.0 |
| O7-C8-C9 | 125.2 |
| O7-C8-N22 | 123.3 |
| C9-C8-N22 | 111.5 |
| C8-C9-N10 | 104.6 |
| C9-N10-C11 | 106.9 |

### O=C(NCCl)OCC1CC1

| bond | length (Å) |
| --- | --- |
| O1=C2 | 1.206 |
| C2-N3 | 1.373 |
| N3-C4 | 1.413 |
| C4-Cl5 | 1.811 |
| C2-O6 | 1.341 |
| O6-C7 | 1.443 |
| C7-C8 | 1.493 |
| C8-C9 | 1.503 |
| C9-C10 | 1.502 |
| C10-C8 | 1.504 |

| angle | value (degrees) |
| --- | --- |
| O1-C2-N3 | 124.4 |
| O1-C2-O6 | 126.1 |
| N3-C2-O6 | 109.5 |
| C2-N3-C4 | 119.4 |
| N3-C4-Cl5 | 113.1 |
| C2-O6-C7 | 115.7 |
| O6-C7-C8 | 111.3 |
| C7-C8-C9 | 119.2 |
| C7-C8-C10 | 117.8 |
| C9-C8-C10 | 59.9 |
| C8-C9-C10 | 60.1 |
| C9-C10-C8 | 60.0 |

### O=CCC#CCCc1ccccc1

| bond | length (Å) |
| --- | --- |
| O1=C2 | 1.204 |
| C2-C3 | 1.518 |
| C3-C4 | 1.460 |
| C4#C5 | 1.206 |
| C5-C6 | 1.461 |
| C6-C7 | 1.540 |
| C7-C8 | 1.503 |
| C8:C9 | 1.394 |
| C9:C10 | 1.391 |
| C10:C11 | 1.391 |
| C11:C12 | 1.392 |
| C12:C13 | 1.390 |
| C13:C8 | 1.395 |

| angle | value (degrees) |
| --- | --- |
| O1-C2-C3 | 123.5 |
| C2-C3-C4 | 109.2 |
| C3-C4-C5 | 173.1 |
| C4-C5-C6 | 175.6 |
| C5-C6-C7 | 111.5 |
| C6-C7-C8 | 112.0 |
| C7-C8-C9 | 120.8 |
| C7-C8-C13 | 120.5 |
| C9-C8-C13 | 118.6 |
| C8-C9-C10 | 120.8 |
| C9-C10-C11 | 120.0 |
| C10-C11-C12 | 119.6 |
| C11-C12-C13 | 120.1 |
| C12-C13-C8 | 120.8 |